## Electron affinities of radicals, computed (gas phase, 298.15 K, ±0.02 eV)

radical: anion, electron affinity (eV)
[O]C(=O)N1CCCC1=O: O=C([O-])N1CCCC1=O, 3.744
O=C(O)N1CC[CH]C1=O: O=C(O)N1CC[CH-]C1=O, 2.522